Geometry (computed, isolated molecules, Å, at the energy minimum)

**C[Si](C)(C)c1nnc2n[nH]nc2c1N(O)C#N, C8H11N7OSi**

28
C[Si](C)(C)c1nnc2n[nH]nc2c1N(O)C#N C8H11N7OSi
H -1.51 -2.19 -1.69
H -2.18 0.63 -2.81
Si -0.07 -0.19 -1.82
N 0.20 0.64 3.54
N -1.97 1.93 1.06
H -0.29 -2.35 -2.96
C -1.12 0.78 -3.00
H 2.37 -0.42 -1.43
N -1.54 2.10 3.43
N 0.61 -3.27 1.44
O 2.35 -0.47 1.85
H 2.03 -0.41 2.77
C 0.18 0.09 1.08
H -0.90 0.47 -4.03
H 2.00 -0.16 -3.14
C -0.50 0.44 -0.07
H -0.57 1.64 5.13
H 1.97 1.20 -2.02
C -0.46 -2.00 -1.93
C -0.22 0.72 2.26
N -0.63 1.48 4.14
C 1.74 0.14 -2.12
C -1.29 1.62 2.19
H 0.15 -2.61 -1.27
H -0.93 1.85 -2.92
N -1.56 1.34 -0.03
N 1.25 -0.86 1.07
C 0.90 -2.15 1.30

Rotational constants (GHz): 0.631, 0.369, 0.275

**C[Si](C)(C)c1nncc(C(=O)C[C@H]2C[C@H](O)N[C@@H](C(F)F)C2)n1, C14H22F2N4O2Si**

45
C[Si](C)(C)c1nncc(C(=O)C[C@H]2C[C@H](O)N[C@@H](C(F)F)C2)n1 C14H22F2N4O2Si
C 1.19 -1.84 -1.18
H -3.70 -0.57 -2.65
H 1.91 -2.89 2.87
C -1.31 -2.27 -1.08
H 1.93 -1.07 -1.40
C -0.21 -1.24 -1.29
N 2.02 -0.98 3.63
C 0.49 3.29 3.15
H -3.68 -3.43 -1.91
H 0.42 4.38 3.08
N -2.78 -0.98 -2.54
H -1.31 1.77 -2.04
C 1.71 0.73 2.09
H 3.74 3.12 2.82
H -1.94 0.39 -3.80
H 0.35 0.21 -2.80
F -4.98 -2.06 -1.30
C -0.39 -0.58 -2.65
H -1.23 -2.73 -0.10
C -3.77 -2.66 -1.15
H 0.90 3.04 4.13
H -2.84 -0.91 -0.41
C 1.86 -1.84 2.63
C 0.78 2.81 0.12
H 1.40 2.35 -0.65
C -1.79 0.02 -2.79
H -0.52 2.89 3.10
H -0.31 -0.46 -0.53
H 3.91 2.91 1.08
N 1.58 -0.11 1.04
H -1.21 -3.06 -1.83
F -3.76 -3.24 0.07
O 1.53 -3.58 0.44
H -0.25 -1.31 -3.45
C -2.67 -1.62 -1.23
N 1.93 0.33 3.35
H 3.24 4.41 1.73
C 1.64 -1.40 1.32
Si 1.56 2.60 1.80
C 1.47 -2.39 0.20
H 1.31 -2.66 -1.89
O -1.97 1.10 -1.86
C 3.28 3.32 1.86
H 0.66 3.87 -0.12
H -0.20 2.34 0.10

Rotational constants (GHz): 0.323, 0.138, 0.120

**C[Si](C)(C)c1nncc(C(=O)C[C@H]2C[C@@H](O)N[C@H](C(F)F)C2)n1, C14H22F2N4O2Si**

45
C[Si](C)(C)c1nncc(C(=O)C[C@H]2C[C@@H](O)N[C@H](C(F)F)C2)n1 C14H22F2N4O2Si
H -1.77 4.30 -3.38
H -3.21 1.00 -0.39
C 0.23 1.45 -0.40
Si 1.11 -3.28 1.32
F 0.13 4.83 -3.65
H -2.43 2.06 -2.50
H 2.31 -3.19 -0.84
C -2.15 0.82 1.41
H -0.46 -5.12 1.86
H 2.35 -1.62 -0.03
H -1.94 -0.25 -0.44
H 0.48 -5.49 0.41
C -1.23 1.76 -0.73
C 2.50 -3.81 2.42
C -1.33 -0.19 2.16
N -0.54 -1.02 4.25
H -1.28 0.73 -2.60
O 2.53 2.04 -0.88
H 2.12 -4.16 3.38
F -0.79 4.60 -1.68
C 0.09 -1.96 2.23
N -0.66 -1.11 1.49
H -1.80 0.60 4.12
H -0.46 2.38 -4.05
C 1.72 -2.49 -0.25
C -0.79 4.11 -2.95
H 1.60 2.99 -3.00
N 0.95 2.36 -2.54
H 0.46 0.43 -0.72
H 0.88 -2.15 -0.87
H -1.48 2.75 -0.33
H 3.18 -2.97 2.62
C -1.41 1.76 -2.24
H 0.42 1.51 0.67
O -2.73 1.69 2.03
C -2.19 0.75 -0.10
C 1.19 2.40 -1.10
H 2.67 1.22 -1.37
C -1.26 -0.15 3.56
C -0.04 -4.70 0.94
H 1.10 3.40 -0.68
H -0.88 -4.37 0.32
N 0.15 -1.94 3.57
C -0.41 2.64 -2.99
H 3.08 -4.61 1.96

Rotational constants (GHz): 0.394, 0.124, 0.107

**C[Si](C)(C)c1nncc(/N=C(\F)c2cccnc2)c1N, C13H16FN5Si**

36
C[Si](C)(C)c1nncc(/N=C(\F)c2cccnc2)c1N C13H16FN5Si
C -0.76 2.55 -3.54
F 2.26 1.92 -1.61
N 0.27 0.80 -1.49
H -1.05 -4.47 1.65
N 1.57 -2.09 1.18
C -0.46 4.37 -4.87
C -2.26 -1.80 3.05
C 1.34 3.71 -3.43
N -1.34 0.07 0.59
H -2.67 -2.31 3.92
H -0.87 5.03 -5.61
H -2.34 -0.73 3.23
H -2.90 -2.07 2.20
H 0.48 -0.83 4.50
H -1.40 1.74 -3.21
H 1.55 -2.19 4.17
N 2.40 -1.71 0.21
C 0.75 -0.14 -0.56
H -1.65 0.58 -0.22
Si -0.49 -2.36 2.82
H 0.13 -2.41 5.21
C 0.98 1.71 -1.98
C -0.12 -0.55 0.45
H 0.57 -4.53 2.36
H 1.43 5.39 -4.77
H 2.33 3.83 -3.04
C 0.83 4.57 -4.39
H -2.05 -0.43 1.09
H -0.87 -4.74 3.39
H 2.69 -0.51 -1.42
C 1.99 -0.77 -0.63
C -0.46 -4.20 2.53
C 0.51 -1.90 4.32
C 0.52 2.67 -2.99
C 0.35 -1.55 1.32
N -1.25 3.37 -4.45

Rotational constants (GHz): 0.842, 0.127, 0.117

**C[Si](C)(C)c1nnccc1C#Cc1ncncc1/C=N/O, C14H15N5OSi**

36
C[Si](C)(C)c1nnccc1C#Cc1ncncc1/C=N/O C14H15N5OSi
C 4.21 -2.10 -0.13
C -0.11 2.86 0.67
C -2.61 -1.39 1.10
C 2.84 -2.11 0.11
H 4.79 -3.02 -0.02
H -2.22 -2.36 1.37
Si -1.47 2.34 -0.49
H 1.04 -3.27 0.66
H -1.55 1.46 -2.81
N -4.49 0.10 0.96
H -3.53 3.40 -1.35
C -2.71 3.71 -0.70
H -3.14 3.99 0.26
N -3.71 1.05 0.45
C 4.13 0.10 -0.64
O 1.89 -5.43 1.06
H -0.01 1.06 -2.04
H 4.66 0.99 -0.94
N 2.76 -4.41 0.69
H -2.23 4.58 -1.14
C 2.18 -0.89 -0.05
H -0.50 3.05 1.67
C -0.77 1.83 -2.15
C 2.12 -3.32 0.52
C -3.96 -1.08 1.27
C -2.40 0.85 0.25
H -4.65 -1.81 1.67
N 2.83 0.22 -0.43
N 4.87 -1.01 -0.51
C -0.41 -0.61 0.36
H 2.47 -6.19 1.16
H 0.68 2.10 0.74
C 0.77 -0.76 0.17
H -0.30 2.69 -2.63
C -1.80 -0.39 0.57
H 0.35 3.78 0.30

Rotational constants (GHz): 0.420, 0.163, 0.122